Dissociation curves, computed (isolated molecules, molecules kept rigid in the shapes that they have in contact, zero with the same shapes far apart, ±0.004 eV)

C[SiH2][Si](C)(C)C and CNC, Si···N:

distance (Å)	interaction energy (eV)
3.37	-0.100
3.57	-0.153
3.77	-0.166
3.97	-0.158
4.17	-0.142
4.47	-0.112
4.77	-0.086
5.27	-0.052
5.77	-0.032
6.77	-0.013
7.77	-0.006
9.77	-0.002

O and Oc1ccccc1, O···H:

distance (Å)	interaction energy (eV)
1.48	-0.093
1.68	-0.265
1.88	-0.302
2.08	-0.283
2.28	-0.246
2.58	-0.188
2.88	-0.141
3.38	-0.089
3.88	-0.058
4.88	-0.028
5.88	-0.015
7.88	-0.006

C and CBr, C···Br:

distance (Å)	interaction energy (eV)
3.70	-0.018
3.90	-0.042
4.10	-0.047
4.30	-0.044
4.50	-0.038
4.80	-0.028
5.10	-0.020
5.60	-0.011
6.10	-0.006
7.10	-0.002
8.10	-0.001
10.10	0.000

C[N+](=O)[O-] and c1cc[nH]c1, N···N:

distance (Å)	interaction energy (eV)
2.58	-0.136
2.78	-0.274
2.98	-0.305
3.18	-0.288
3.38	-0.253
3.68	-0.198
3.98	-0.152
4.48	-0.098
4.98	-0.065
5.98	-0.033
6.98	-0.019
8.98	-0.008